Calculated electron affinities of radicals (isolated molecules, 298.15 K, from a machine-learned potential, ±0.6 kcal/mol)

| radical | anion | electron affinity (kcal/mol) |
| --- | --- | --- |
| O=C([CH]CCO)C(O)c1ccc(Cl)cc1 | O=C([CH-]CCO)C(O)c1ccc(Cl)cc1 | 65.4 |
| O=C(CCCO)[C](O)c1ccc(Cl)cc1 | O=C(CCCO)[C-](O)c1ccc(Cl)cc1 | 53.8 |
| [O]C(C(=O)CCCO)c1ccc(Cl)cc1 | O=C(CCCO)C([O-])c1ccc(Cl)cc1 | 67.6 |